A distorted molecule: computed positions (Å) and forces (eV/Å, ±0.009); atoms in the order of the SMILES, hydrogens last

**O=C[C@H]1CC[C@@H]([N+](=O)[O-])CC1**

Energy above the relaxed shape: 0.356 eV

atom  x (Å)   y (Å)   z (Å)   Fx (eV/Å)  Fy (eV/Å)  Fz (eV/Å)
O1    -1.801  0.686   2.185   0.000      -0.005     0.014
C2    -1.234  1.435   1.430   0.002      0.008      -0.028
C3    -1.070  1.206   -0.055  0.027      0.009      0.009
C4    0.378   1.487   -0.473  -0.034     0.001      -0.108
C5    1.321   0.389   0.011   -0.022     0.206      -5.916
C6    0.844   -0.952  -0.517  0.006      -0.029     -0.141
N7    1.775   -2.039  -0.063  -0.023     0.015      -0.013
O8    1.992   -2.128  1.136   0.004      0.029      0.004
O9    2.244   -2.774  -0.919  0.005      -0.008     0.006
C10   -0.562  -1.273  -0.032  0.015      0.009      0.016
C11   -1.529  -0.182  -0.488  -0.017     0.010      0.001
H12   -0.796  2.382   1.802   -0.008     -0.008     0.007
H13   -1.707  1.966   -0.524  -0.002     -0.001     0.001
H14   0.423   1.557   -1.561  -0.008     0.017      0.009
H15   0.702   2.453   -0.081  0.007      0.003      0.011
H16   2.339   0.588   -0.327  -0.015     -0.006     -0.100
H17   1.336   0.352   0.972   0.078      -0.221     6.234
H18   0.901   -0.989  -1.603  -0.011     -0.017     -0.007
H19   -0.878  -2.241  -0.422  0.003      -0.001     0.001
H20   -0.552  -1.334  1.056   -0.009     -0.003     0.005
H21   -2.517  -0.385  -0.080  0.003      -0.005     -0.007
H22   -1.610  -0.198  -1.577  -0.003     -0.002     0.001

Bond to hydrogen, length, relaxed length, force on H away from its neighbour:
C2–H12 1.108 1.108 -0.008
C3–H13 1.097 1.097 0.000
C4–H14 1.091 1.091 -0.008
C4–H15 1.092 1.092 0.009
C5–H16 1.091 1.091 0.016
C5–H17 0.962 1.092 6.238
C6–H18 1.088 1.088 0.007
C10–H19 1.090 1.090 0.000
C10–H20 1.090 1.090 0.005
C11–H21 1.088 1.088 -0.004
C11–H22 1.092 1.092 -0.001